# Calculated bond dissociation enthalpy by substituent (isolated molecules, 298.15 K, ±0.02 eV)

| substituent | molecule | product | bond dissociation enthalpy (eV) |
| --- | --- | --- | --- |
| nitro | CC(C)c1ccc2ccc([N+](=O)[O-])cc2n1 | CC(C)c1ccc2c[c]c([N+](=O)[O-])cc2n1 + [H] | 5.023 |
| fluoro | CC(C)c1ccc2ccc(F)cc2n1 | CC(C)c1ccc2c[c]c(F)cc2n1 + [H] | 5.004 |
| methoxy | COc1ccc2ccc(C(C)C)nc2c1 | COc1[c]cc2ccc(C(C)C)nc2c1 + [H] | 4.983 |
| carbamoyl | CC(C)c1ccc2ccc(C(N)=O)cc2n1 | CC(C)c1ccc2c[c]c(C(N)=O)cc2n1 + [H] | 4.867 |
| H | CC(C)c1ccc2ccccc2n1 | CC(C)c1ccc2c[c]ccc2n1 + [H] | 4.902 |
| ethynyl | C#Cc1ccc2ccc(C(C)C)nc2c1 | C#Cc1[c]cc2ccc(C(C)C)nc2c1 + [H] | 4.957 |
| vinyl | C=Cc1ccc2ccc(C(C)C)nc2c1 | C=Cc1[c]cc2ccc(C(C)C)nc2c1 + [H] | 4.874 |
| acetamido | CC(=O)Nc1ccc2ccc(C(C)C)nc2c1 | CC(=O)Nc1[c]cc2ccc(C(C)C)nc2c1 + [H] | 4.923 |
| isopropyl | CC(C)c1ccc2ccc(C(C)C)nc2c1 | CC(C)c1[c]cc2ccc(C(C)C)nc2c1 + [H] | 4.867 |
| chloro | CC(C)c1ccc2ccc(Cl)cc2n1 | CC(C)c1ccc2c[c]c(Cl)cc2n1 + [H] | 4.978 |
| carboxy | CC(C)c1ccc2ccc(C(=O)O)cc2n1 | CC(C)c1ccc2c[c]c(C(=O)O)cc2n1 + [H] | 4.973 |
| methylthio | CSc1ccc2ccc(C(C)C)nc2c1 | CSc1[c]cc2ccc(C(C)C)nc2c1 + [H] | 4.928 |

| substituent | molecule | product | bond dissociation enthalpy (eV) |
| --- | --- | --- | --- |
| nitro | C=CC(O)(C#N)C[N+](=O)[O-] | C=CC(O)(C#N)[CH][N+](=O)[O-] + [H] | 4.368 |
| acetyl | C=CC(O)(C#N)CC(C)=O | C=CC(O)(C#N)[CH]C(C)=O + [H] | 4.175 |
| H | C=CC(C)(O)C#N | [CH2]C(O)(C#N)C=C + [H] | 4.526 |
| phenyl | C=CC(O)(C#N)Cc1ccccc1 | C=CC(O)(C#N)[CH]c1ccccc1 + [H] | 4.035 |
| fluoro | C=CC(O)(C#N)CF | C=CC(O)(C#N)[CH]F + [H] | 4.441 |
| bromo | C=CC(O)(C#N)CBr | C=CC(O)(C#N)[CH]Br + [H] | 4.395 |